Computed geometry (gas phase, Å, at the energy minimum):

24
C7H12N2O3
H 0.0808 -0.0188 3.7590
H -1.8276 -0.8966 -0.2441
H -1.5374 0.6255 4.0018
C -0.7095 0.5740 3.3009
H -1.2625 0.5332 -1.1211
H 1.3943 0.7083 -3.4435
H 0.9574 2.9241 -2.5678
H -0.3384 -2.5285 0.4109
C 0.5486 -2.1184 -0.0641
C -0.9906 -0.2180 -0.3871
H -0.3307 1.5733 3.0997
C 0.8852 2.0534 -1.8959
H -0.0959 1.1817 0.8925
O 0.9265 2.2074 -0.6981
N -0.7515 0.4185 0.8827
C -1.1720 -0.1373 2.0547
H -0.2970 0.6900 -2.9857
H 1.2646 -1.8307 0.7065
C 0.7207 0.7280 -2.5876
H 1.0183 -2.8570 -0.7051
N 0.1494 -0.9702 -0.8680
O -1.8636 -1.1399 2.0972
C 1.0731 -0.4838 -1.7391
O 2.1581 -1.0185 -1.8985
SMILES: CC(=O)NCN(C)C(=O)CC=O